Computed isomers (gas phase, 298.15 K)

C6H8FN (±0.008 eV)

| isomer | ΔH relative to the lowest isomer listed (eV) |
| --- | --- |
| N#C[C@H]1CC[C@@H]1CF | 0.000 |
| N#C[C@H]1CC[C@H]1CF | 0.072 |

C9H16N2O (±0.01 eV)

| isomer | ΔH relative to the lowest isomer listed (eV) |
| --- | --- |
| CC(=O)N/C=C\N(C)CC1CC1 | 0.000 |
| CC(=O)N/C=C/N(C)CC1CC1 | 0.071 |

C9H16O3S (±0.01 eV)

| isomer | ΔH relative to the lowest isomer listed (eV) |
| --- | --- |
| CS(=O)(=O)[C@H]1CC[C@@H]2CCO[C@@H]2C1 | 0.000 |
| CS(=O)(=O)[C@H]1CC[C@H]2CCO[C@H]2C1 | 0.099 |
| CS(=O)(=O)[C@H]1CC[C@@H]2CCO[C@H]2C1 | 0.116 |
| CS(=O)(=O)[C@H]1CC[C@H]2CCO[C@@H]2C1 | 0.182 |

C7H7F3O2 (±0.01 eV)

| isomer | ΔH relative to the lowest isomer listed (eV) |
| --- | --- |
| O=CC/C=C/C(=O)CC(F)(F)F | 0.000 |
| O=CC/C=C\C(=O)CC(F)(F)F | 0.012 |

C17H17N (±0.03 eV)

| isomer | ΔH relative to the lowest isomer listed (eV) |
| --- | --- |
| C1=C[C@H](c2ccccc2)[C@@H](c2ccncc2)CC1 | 0.000 |
| Cc1ccc([C@H]2C=C(c3ccc(N)cc3)C2)cc1 | 0.615 |
| Nc1ccc(C2=C[C@H](Cc3ccccc3)C2)cc1 | 0.705 |

C12H12ClNO (±0.011 eV)

| isomer | ΔH relative to the lowest isomer listed (eV) |
| --- | --- |
| O=C(Cc1ccc(Cl)cc1)/N=C\C1CC1 | 0.000 |
| O=C(Cc1ccc(Cl)cc1)/N=C/C1CC1 | 0.014 |

C6H11BrO (±0.008 eV)

| isomer | ΔH relative to the lowest isomer listed (eV) |
| --- | --- |
| O[C@@H]1CC[C@@H](Br)CC1 | 0.000 |
| O[C@@H]1CC[C@H](Br)CC1 | 0.016 |

C7H15N5OSSi (±0.03 eV)

| isomer | ΔH relative to the lowest isomer listed (eV) |
| --- | --- |
| C[Si](C)(CNC(=O)CNN)c1cnns1 | 0.000 |
| C[Si](C)(CNN)c1cnc(S)nc1NO | 0.914 |